**Deprotonation enthalpy by substituent (computed, gas phase, 298.15 K, machine-learned potential, ±0.017 eV)**

| substituent | molecule | product | deprotonation enthalpy (eV) |
| --- | --- | --- | --- |
| nitro | O=[N+]([O-])C(F)Cl | O=[N+]([O-])[C-](F)Cl | 15.106 |
| methylsulfonyl | CS(=O)(=O)C(F)Cl | CS(=O)(=O)[C-](F)Cl | 15.334 |
| formyl | O=CC(F)Cl | O=C[C-](F)Cl | 15.397 |
| cyano | N#CC(F)Cl | N#C[C-](F)Cl | 15.423 |
| carboxy | O=C(O)C(F)Cl | O=C(O)[C-](F)Cl | 15.591 |
| acetyl | CC(=O)C(F)Cl | CC(=O)[C-](F)Cl | 15.627 |
| methoxycarbonyl | COC(=O)C(F)Cl | COC(=O)[C-](F)Cl | 15.779 |
| carbamoyl | NC(=O)C(F)Cl | NC(=O)[C-](F)Cl | 15.944 |